Bonds broken and formed, computed (isolated molecules, 298.15 K, bond dissociation enthalpies in kJ/mol, machine-learned potential, ±2 kJ/mol)

SC1CCCCC1Cl + CCl (chloromethane) → CC1CCCCC1S + ClCl (chlorine): ΔH 94.2 kJ/mol
  broken: C-Cl in SC1CCCCC1Cl 356.8, C-Cl in CCl (chloromethane) 349.7
  formed: C-C in CC1CCCCC1S 370.3, Cl-Cl in ClCl (chlorine) 242.0

SC1CCCCC1S + Br (hydrogen bromide) → SC1CCCCC1Br + S (hydrogen sulfide): ΔH -2.3 kJ/mol
  broken: C-S in SC1CCCCC1S 311.5, Br-H in Br (hydrogen bromide) 364.7
  formed: C-Br in SC1CCCCC1Br 298.0, S-H in S (hydrogen sulfide) 380.5